**Calculated bonds broken and formed (gas phase, 298.15 K, bond dissociation enthalpies in kcal/mol, ±0.5 kcal/mol)**

N#CCN=[N+]=[N-] + CCl -> C + N#CC(Cl)N=[N+]=[N-]; broken H-C in N#CCN=[N+]=[N-] 83.5, C-Cl in CCl 83.6; formed H-C in C 104.7, C-Cl in N#CC(Cl)N=[N+]=[N-] 63.0; ΔH 167.1 - 167.7 = -0.6 kcal/mol

O=Cc1cscc1C=O + O -> O=CO + O=Cc1ccsc1; broken C-C in O=Cc1cscc1C=O 100.6, O-H in O 118.6; formed C-O in O=CO 109.2, C-H in O=Cc1ccsc1 116.8; ΔH 219.2 - 226.0 = -6.8 kcal/mol

C#CCC(O)Cl + Br -> OC(Cl)Br + C#CC; broken C-C in C#CCC(O)Cl 76.9, Br-H in Br 87.2; formed C-Br in OC(Cl)Br 64.2, C-H in C#CC 91.5; ΔH 164.1 - 155.7 = 8.4 kcal/mol

[N-]=[N+]=CCC(=O)NCF + CCl -> CF + [N-]=[N+]=CCC(=O)NCCl; broken F-C in [N-]=[N+]=CCC(=O)NCF 110.7, C-Cl in CCl 83.6; formed F-C in CF 110.3, C-Cl in [N-]=[N+]=CCC(=O)NCCl 77.0; ΔH 194.3 - 187.3 = 7.0 kcal/mol